**Molecules in contact (calculated, isolated molecules, best geometry found, against the relaxed molecules far apart, ±0.004 eV)**

pair: energy gained on contact (eV)
- O=C(CO)CF with CC(N)=O: 0.381
- COCC(N)=O with COC=O: 0.328